Calculated deprotonation enthalpy by substituent (gas phase, 298.15 K, from a machine-learned potential, ±2 kJ/mol)

| substituent | molecule | product | deprotonation enthalpy (kJ/mol) |
| --- | --- | --- | --- |
| acetoxy | CSCNC(=O)NCOC(C)=O | CSCNC(=O)[N-]COC(C)=O | 1459.1 |
| vinyl | C=CCNC(=O)NCSC | C=CC[N-]C(=O)NCSC | 1471.6 |
| formyl | CSCNC(=O)NCC=O | CSCNC(=O)[N-]CC=O | 1450.3 |
| cyclopropyl | CSCNC(=O)NCC1CC1 | CSCNC(=O)[N-]CC1CC1 | 1477.6 |
| mercapto | CSCNC(=O)NCS | CSCNC(=O)[N-]CS | 1446.0 |
| methoxy | COCNC(=O)NCSC | COC[N-]C(=O)NCSC | 1471.0 |
| aminomethyl | CSCNC(=O)NCCN | CSCNC(=O)[N-]CCN | 1474.3 |
| tert-butyl | CSCNC(=O)NCC(C)(C)C | CSCNC(=O)[N-]CC(C)(C)C | 1474.7 |
| isopropyl | CSCNC(=O)NCC(C)C | CSCNC(=O)[N-]CC(C)C | 1478.3 |
| hydroxy | CSCNC(=O)NCO | CSCNC(=O)[N-]CO | 1460.0 |
| methoxycarbonyl | COC(=O)CNC(=O)NCSC | COC(=O)C[N-]C(=O)NCSC | 1466.0 |
| cyano | CSCNC(=O)NCC#N | CSCNC(=O)[N-]CC#N | 1422.2 |
| ethynyl | C#CCNC(=O)NCSC | C#CC[N-]C(=O)NCSC | 1459.3 |
| carbamoyl | CSCNC(=O)NCC(N)=O | CSCNC(=O)[N-]CC(N)=O | 1432.9 |
| ethyl | CCCNC(=O)NCSC | CCC[N-]C(=O)NCSC | 1479.9 |
| acetyl | CSCNC(=O)NCC(C)=O | CSCNC(=O)[N-]CC(C)=O | 1452.2 |
| methylsulfonyl | CSCNC(=O)NCS(C)(=O)=O | CSCNC(=O)[N-]CS(C)(=O)=O | 1412.3 |
| trifluoromethyl | CSCNC(=O)NCC(F)(F)F | CSCNC(=O)[N-]CC(F)(F)F | 1437.2 |
| phenyl | CSCNC(=O)NCc1ccccc1 | CSCNC(=O)[N-]Cc1ccccc1 | 1463.4 |
| benzyl | CSCNC(=O)NCCc1ccccc1 | CSCNC(=O)[N-]CCc1ccccc1 | 1471.7 |